Calculated heats of reaction (gas phase, 298.15 K, from a machine-learned potential, ±0.03 eV):

| reaction | ΔH (eV) | Gibbs energy of reaction (eV) |
| --- | --- | --- |
| CSCC(=O)CC=O + [H][H] ⇌ CSCC(=O)CCO | -0.893 | -0.492 |
| CSCC(=O)CC=O + NO ⇌ CSCC(=O)CC=NO + O | -0.585 | -0.501 |
| CSCC(=O)CC=O + ClCl ⇌ CSCC(=O)C(Cl)C=O + Cl | -1.080 | -1.053 |
| CSCC(=O)CC=O + C#N ⇌ CSCC(=O)CC(O)C#N | -0.674 | -0.165 |
| PCc1ccccc1 + C ⇌ CP + Cc1ccccc1 | 0.117 | 0.011 |
| PCc1ccccc1 + O[N+](=O)[O-] ⇌ O=[N+]([O-])c1ccc(CP)cc1 + O | -1.343 | -1.286 |
| PCc1ccccc1 + ClCl ⇌ PCc1cccc(Cl)c1 + Cl | -1.283 | -1.258 |
| PCc1ccccc1 + ClCl ⇌ PC(Cl)c1ccccc1 + Cl | -1.169 | -1.138 |
| Cc1ccc(S)cc1 + O[N+](=O)[O-] ⇌ Cc1ccc(S)cc1[N+](=O)[O-] + O | -1.223 | -1.117 |
| Cc1ccc(S)cc1 + ClCl ⇌ Sc1ccc(CCl)cc1 + Cl | -1.184 | -1.137 |
| Cc1ccc(S)cc1 + ClCl ⇌ Cc1ccc(S)c(Cl)c1 + Cl | -1.283 | -1.246 |
| Cc1ccc(S)cc1 + ClCl ⇌ Cc1ccc(S)cc1Cl + Cl | -1.303 | -1.252 |
| O=C(O)C1=NNCC1 + CO ⇌ COC(=O)C1=NNCC1 + O | -0.159 | -0.123 |
| O=C(O)C1=NNCC1 ⇌ C1=NNCC1 + O=C=O | -0.158 | -0.621 |
| O=C(O)C1=NNCC1 + [H][H] ⇌ O=C(O)C1CCNN1 | -0.555 | -0.175 |
| O=C(O)C1=NNCC1 + ClCl ⇌ O=C(O)C1=NNC(Cl)C1 + Cl | -1.413 | -1.391 |
| CCC(N)CCO + ClCl ⇌ CCC(N)(Cl)CCO + Cl | -1.570 | -1.518 |
| CCC(N)CCO ⇌ CCC(N)CC=O + [H][H] | 0.789 | 0.397 |
| CCC(N)CCO + ClCl ⇌ CCC(N)C(Cl)CO + Cl | -1.300 | -1.253 |
| CCC(N)CCO + C ⇌ CCCN + CCCO | 0.377 | 0.243 |
| CCOC(=S)CC(N)=O + ClCl ⇌ CCOC(=S)C(Cl)C(N)=O + Cl | -1.055 | -1.038 |
| CCOC(=S)CC(N)=O + ClCl ⇌ CC(Cl)OC(=S)CC(N)=O + Cl | -1.222 | -1.206 |
| CCOC(=S)CC(N)=O + C ⇌ CCC(N)=O + CCOC=S | 0.342 | 0.202 |
| CCOC(=S)CC(N)=O + O ⇌ CCOC(=S)CC(=O)O + N | 0.113 | 0.105 |
| N#CCN=CC=CCO + Cl ⇌ N#CCN=CCC(Cl)CO | -0.579 | -0.097 |
| N#CCN=CC=CCO + O ⇌ N#CCN=CC(O)CCO | -0.434 | 0.085 |
| N#CCN=CC=CCO + O ⇌ N#CCN=CCC(O)CO | -0.504 | 0.013 |
| N#CCN=CC=CCO + Cl ⇌ N#CCN=CC(Cl)CCO | -0.548 | -0.056 |
| C#CCC(N)=S + C ⇌ C#CCC + NC=S | 0.332 | 0.242 |
| C#CCC(N)=S + [H][H] ⇌ C=CCC(N)=S | -1.746 | -1.366 |
| C#CCC(N)=S + ClCl ⇌ C#CC(Cl)C(N)=S + Cl | -0.995 | -0.975 |
| O=Cc1cnc(S)nc1 + NO ⇌ ON=Cc1cnc(S)nc1 + O | -0.581 | -0.526 |
| O=Cc1cnc(S)nc1 + ClCl ⇌ O=Cc1cnc(S)nc1Cl + Cl | -1.274 | -1.253 |
| O=Cc1cnc(S)nc1 + O ⇌ OC(O)c1cnc(S)nc1 | -0.202 | 0.288 |
| O=Cc1cnc(S)nc1 + C#N ⇌ N#CC(O)c1cnc(S)nc1 | -0.334 | 0.132 |
| FCSCCl + O ⇌ OCSCF + Cl | 0.139 | 0.163 |
| FCSCCl + ClCl ⇌ FC(Cl)SCCl + Cl | -1.124 | -1.092 |
| FCSCCl + OO ⇌ O=S(CF)CCl + O | -1.956 | -1.893 |
| FCSCCl + ClCl ⇌ FCSC(Cl)Cl + Cl | -1.021 | -0.997 |
| SCC=CBr + ClCl ⇌ SC(Cl)C=CBr + Cl | -1.134 | -1.108 |
| SCC=CBr + BrBr ⇌ SCC(Br)C(Br)Br | -1.062 | -0.542 |
| SCC=CBr + Br ⇌ SCCC(Br)Br | -0.649 | -0.169 |
| SCC=CBr + O ⇌ OC(Br)CCS | -0.636 | -0.114 |
| N#Cc1csc(S)n1 + ClCl ⇌ N#Cc1nc(S)sc1Cl + Cl | -1.003 | -0.987 |
| N#Cc1csc(S)n1 + C ⇌ C#N + Cc1csc(S)n1 | 0.172 | 0.144 |
| N#Cc1csc(S)n1 + O[N+](=O)[O-] ⇌ N#Cc1nc(S)sc1[N+](=O)[O-] + O | -0.822 | -0.766 |
| N#Cc1csc(S)n1 + O ⇌ NC(=O)c1csc(S)n1 | -1.034 | -0.553 |